## Conformers (computed, isolated molecules, atoms numbered as in the SMILES, hydrogens last, ±0.1 kcal/mol)

### FC(F)(F)O[C@@H]1C[C@H]1Br

conformer: shape, energy above the lowest (kcal/mol)
- 1: F1-C2-O5-C6 -63°; C2-O5-C6-C7 156°, 0.00
- 2: F1-C2-O5-C6 -56°; C2-O5-C6-C7 -84°, 0.38

### FC(F)(F)O[C@@H]1C[C@H]1C1CCC1

- 1: F1-C2-O5-C6 -64°; C2-O5-C6-C7 155°; C7-C8-C9-C10 -91°, 0.00
- 2: F1-C2-O5-C6 -175°; C2-O5-C6-C7 -85°; C7-C8-C9-C10 -93°, 0.37
- 3: F1-C2-O5-C6 56°; C2-O5-C6-C7 154°; C7-C8-C9-C10 36°, 0.41
- 4: F1-C2-O5-C6 -63°; C2-O5-C6-C7 156°; C7-C8-C9-C10 38°, 0.47
- 5: F1-C2-O5-C6 175°; C2-O5-C6-C7 154°; C7-C8-C9-C10 168°, 0.74

### FC(F)(F)O[C@@H]1C[C@@H]1[C@@H]1CO1

- 1: F1-C2-O5-C6 -60°; C2-O5-C6-C7 162°; C7-C8-C9-C10 168°, 0.00
- 2: F1-C2-O5-C6 -178°; C2-O5-C6-C7 164°; C7-C8-C9-C10 57°, 0.01
- 3: F1-C2-O5-C6 -55°; C2-O5-C6-C7 -82°; C7-C8-C9-C10 61°, 0.19
- 4: F1-C2-O5-C6 -57°; C2-O5-C6-C7 -86°; C7-C8-C9-C10 168°, 0.28
- 5: F1-C2-O5-C6 -4°; C2-O5-C6-C7 153°; C7-C8-C9-C10 59°, 2.51

### FC(F)(F)O[C@@H]1C[C@@H]1[C@H]1CO1

- 1: F1-C2-O5-C6 63°; C2-O5-C6-C7 -86°; C7-C8-C9-C10 121°, 0.00
- 2: F1-C2-O5-C6 -60°; C2-O5-C6-C7 164°; C7-C8-C9-C10 116°, 0.06
- 3: F1-C2-O5-C6 -180°; C2-O5-C6-C7 162°; C7-C8-C9-C10 -14°, 0.22
- 4: F1-C2-O5-C6 -52°; C2-O5-C6-C7 -80°; C7-C8-C9-C10 -6°, 0.68
- 5: F1-C2-O5-C6 66°; C2-O5-C6-C7 -80°; C7-C8-C9-C10 -103°, 1.62

### FC(F)(F)O[C@@H]1C[C@H]1[C@@H]1CO1

- 1: F1-C2-O5-C6 -63°; C2-O5-C6-C7 156°; C7-C8-C9-C10 118°, 0.00
- 2: F1-C2-O5-C6 -57°; C2-O5-C6-C7 -86°; C7-C8-C9-C10 117°, 0.41
- 3: F1-C2-O5-C6 57°; C2-O5-C6-C7 155°; C7-C8-C9-C10 15°, 1.79
- 4: F1-C2-O5-C6 -176°; C2-O5-C6-C7 -86°; C7-C8-C9-C10 -125°, 1.88
- 5: F1-C2-O5-C6 57°; C2-O5-C6-C7 155°; C7-C8-C9-C10 -122°, 1.89

### FC(F)(F)O[C@@H]1C[C@@H]1c1ccc(C(F)(F)F)cc1

- 1: F1-C2-O5-C6 -58°; C2-O5-C6-C7 164°; C7-C8-C9-C10 160°; C11-C12-C13-F14 154°, 0.00
- 2: F1-C2-O5-C6 62°; C2-O5-C6-C7 165°; C7-C8-C9-C10 160°; C11-C12-C13-F14 -174°, 0.04
- 3: F1-C2-O5-C6 66°; C2-O5-C6-C7 -84°; C7-C8-C9-C10 -139°; C11-C12-C13-F14 159°, 0.65
- 4: F1-C2-O5-C6 -56°; C2-O5-C6-C7 -85°; C7-C8-C9-C10 -137°; C11-C12-C13-F14 -8°, 0.70
- 5: F1-C2-O5-C6 62°; C2-O5-C6-C7 -89°; C7-C8-C9-C10 -136°; C11-C12-C13-F14 -8°, 0.73